**Computed conformers (isolated molecules, atoms numbered as in the SMILES, hydrogens last, ±0.4 kJ/mol)**

CC(C)[C@H](O)Cl

conformer	shape	relative energy (kJ/mol)
1	C1-C2-C4-O5 -174°; C2-C4-O5-H15 179°	0.0
2	C1-C2-C4-O5 -67°; C2-C4-O5-H15 177°	1.1
3	C1-C2-C4-O5 58°; C2-C4-O5-H15 59°	18.2

C=C(C)/C(O)=C/C(=O)CC(F)F

conformer	shape	relative energy (kJ/mol)
1	C1-C2-C4-O5 1°; C2-C4-O5-H18 180°; C4-C6-C7-O8 1°; C6-C7-C9-C10 -131°; C7-C9-C10-F11 -174°; hydrogen bond O5-H···O8 1.64 Å	0.0
2	C1-C2-C4-O5 -151°; C2-C4-O5-H18 180°; C4-C6-C7-O8 0°; C6-C7-C9-C10 -130°; C7-C9-C10-F11 -174°; hydrogen bond O5-H···O8 1.62 Å	6.2
3	C1-C2-C4-O5 -1°; C2-C4-O5-H18 -180°; C4-C6-C7-O8 0°; C6-C7-C9-C10 69°; C7-C9-C10-F11 51°; hydrogen bond O5-H···O8 1.65 Å	6.9
4	C1-C2-C4-O5 -151°; C2-C4-O5-H18 180°; C4-C6-C7-O8 -2°; C6-C7-C9-C10 -66°; C7-C9-C10-F11 69°; hydrogen bond O5-H···O8 1.63 Å	13.1